Electron affinities of radicals (calculated, isolated molecules, 298.15 K, machine-learned potential, ±2 kJ/mol)

radical	anion	electron affinity (kJ/mol)
[CH2]C(=O)NC1CC(C(N)=O)C(=O)O1	[CH2-]C(=O)NC1CC(C(N)=O)C(=O)O1	211
CC(=O)[N]C1CC(C(N)=O)C(=O)O1	CC(=O)[N-]C1CC(C(N)=O)C(=O)O1	338
CC(=O)NC1C[C](C(N)=O)C(=O)O1	CC(=O)NC1C[C-](C(N)=O)C(=O)O1	285
CC(=O)NC1CC(C([NH])=O)C(=O)O1	CC(=O)NC1CC(C([NH-])=O)C(=O)O1	374
CN(C)[N]C(=S)N[N+](=O)[O-]	CN(C)[N-]C(=S)N[N+](=O)[O-]	273
COC(=O)c1ccccc1C([O])=O	COC(=O)c1ccccc1C(=O)[O-]	372